Vibrations (calculated, gas phase, harmonic):

**CCCC(=O)c1cccc(Cc2ccccc2)c1, C17H18O**

Frequencies (harmonic, cm-1): 3, 14, 31, 46, 76, 90, 97, 155, 182, 208, 250, 253, 301, 305, 346, 376, 409, 421, 453, 469, 489, 560, 581, 628, 639, 669, 705, 712, 751, 754, 784, 806, 837, 859, 883, 894, 910, 923, 936, 950, 956, 987, 1005, 1007, 1016, 1019, 1025, 1050, 1069, 1097, 1109, 1112, 1139, 1172, 1180, 1192, 1199, 1204, 1230, 1257, 1259, 1298, 1331, 1334, 1342, 1348, 1353, 1366, 1411, 1420, 1460, 1466, 1483, 1492, 1498, 1509, 1516, 1522, 1533, 1631, 1635, 1651, 1655, 1742, 3020, 3033, 3039, 3056, 3060, 3083, 3090, 3114, 3117, 3169, 3170, 3172, 3184, 3187, 3194, 3195, 3208, 3214
Zero-point energy: 190.6 kcal/mol
Entropy at 298.15 K (vibrations below 60 cm^-1 counted as 60): 548.3 J/(mol K)
Rotational constants (GHz): 0.487, 0.276, 0.195

**O=S(=O)(Nc1ccccc1)c1ccns1, C9H8N2O2S2**

Frequencies (harmonic, cm-1): 23, 32, 42, 112, 123, 144, 233, 280, 302, 316, 387, 397, 416, 500, 508, 552, 573, 608, 617, 626, 658, 702, 710, 767, 779, 839, 844, 848, 849, 912, 931, 935, 987, 1008, 1020, 1039, 1049, 1093, 1103, 1174, 1196, 1204, 1249, 1258, 1302, 1310, 1348, 1394, 1428, 1448, 1506, 1533, 1536, 1642, 1650, 3175, 3190, 3200, 3212, 3212, 3225, 3243, 3561
Zero-point energy: 103.0 kcal/mol
Entropy at 298.15 K (vibrations below 60 cm^-1 counted as 60): 473.5 J/(mol K)
Rotational constants (GHz): 0.765, 0.421, 0.332

**C[Si](C)(C)OB(O)[C@H]1CCNC[C@H]1OC[C@]12CCO[C@@H]1NCO2, C14H29BN2O5Si**

Frequencies (harmonic, cm-1): 12, 20, 23, 34, 46, 71, 78, 88, 117, 126, 142, 147, 157, 163, 164, 178, 189, 193, 205, 225, 231, 247, 260, 276, 292, 304, 331, 342, 381, 404, 427, 494, 532, 548, 582, 603, 627, 635, 661, 671, 676, 698, 699, 702, 712, 751, 775, 775, 790, 821, 829, 833, 839, 867, 870, 872, 897, 906, 909, 924, 948, 957, 959, 978, 985, 1006, 1011, 1035, 1042, 1071, 1075, 1081, 1110, 1117, 1122, 1149, 1155, 1183, 1186, 1199, 1209, 1210, 1228, 1230, 1242, 1245, 1268, 1286, 1287, 1291, 1293, 1300, 1321, 1327, 1338, 1356, 1358, 1366, 1377, 1384, 1398, 1410, 1415, 1425, 1432, 1438, 1454, 1462, 1462, 1467, 1468, 1469, 1481, 1482, 1489, 1501, 1506, 1510, 1521, 1532, 1556, 2928, 2929, 2935, 2973, 3017, 3027, 3028, 3028, 3029, 3042, 3044, 3060, 3076, 3079, 3085, 3085, 3092, 3101, 3108, 3108, 3112, 3116, 3122, 3122, 3124, 3149, 3540, 3559, 3692
Zero-point energy: 280.0 kcal/mol
Entropy at 298.15 K (vibrations below 60 cm^-1 counted as 60): 705.6 J/(mol K)
Rotational constants (GHz): 0.362, 0.137, 0.111

**COc1ccc([SiH2]OCC2CCC2)cc1, C12H18O2Si**

Frequencies (harmonic, cm-1): 5, 14, 33, 68, 84, 98, 138, 146, 170, 227, 240, 263, 291, 308, 332, 385, 416, 496, 526, 535, 626, 631, 640, 654, 731, 754, 773, 776, 814, 828, 830, 843, 900, 910, 918, 940, 961, 969, 976, 978, 986, 1031, 1058, 1078, 1124, 1126, 1145, 1150, 1162, 1183, 1203, 1206, 1214, 1254, 1255, 1261, 1274, 1275, 1285, 1323, 1329, 1342, 1386, 1419, 1431, 1480, 1481, 1490, 1507, 1508, 1517, 1519, 1543, 1611, 1647, 2216, 2269, 2994, 3024, 3039, 3052, 3064, 3066, 3071, 3093, 3115, 3125, 3137, 3160, 3164, 3166, 3203, 3219
Zero-point energy: 173.3 kcal/mol
Entropy at 298.15 K (vibrations below 60 cm^-1 counted as 60): 530.1 J/(mol K)
Rotational constants (GHz): 1.084, 0.230, 0.205

**CSCBc1ccc(C(F)(F)F)cc1, C9H10BF3S**

Frequencies (harmonic, cm-1): 4, 11, 39, 59, 75, 132, 156, 182, 193, 214, 231, 338, 356, 380, 405, 420, 493, 543, 584, 609, 621, 642, 735, 748, 760, 795, 828, 846, 867, 925, 962, 978, 992, 996, 1003, 1038, 1085, 1091, 1114, 1133, 1182, 1192, 1210, 1211, 1309, 1332, 1343, 1356, 1359, 1418, 1429, 1476, 1490, 1549, 1610, 1662, 2609, 2991, 3030, 3038, 3122, 3143, 3179, 3186, 3210, 3211
Zero-point energy: 109.3 kcal/mol
Entropy at 298.15 K (vibrations below 60 cm^-1 counted as 60): 508.7 J/(mol K)
Rotational constants (GHz): 2.167, 0.183, 0.174

**C[C@H](OC(F)(F)F)c1ccc2cnc(P(C)C)nc2c1, C13H14F3N2OP**

Frequencies (harmonic, cm-1): 18, 22, 31, 49, 73, 94, 99, 154, 170, 171, 179, 191, 207, 234, 249, 253, 293, 307, 320, 367, 390, 425, 438, 459, 466, 488, 564, 606, 625, 631, 650, 670, 688, 694, 718, 739, 746, 801, 810, 832, 834, 855, 888, 911, 923, 943, 960, 970, 972, 983, 991, 1040, 1104, 1129, 1149, 1161, 1193, 1207, 1241, 1276, 1276, 1312, 1314, 1318, 1329, 1346, 1352, 1391, 1409, 1418, 1437, 1455, 1462, 1465, 1474, 1480, 1494, 1503, 1531, 1592, 1626, 1675, 3035, 3038, 3052, 3082, 3122, 3124, 3138, 3144, 3144, 3146, 3148, 3179, 3186, 3202
Zero-point energy: 160.2 kcal/mol
Entropy at 298.15 K (vibrations below 60 cm^-1 counted as 60): 597.9 J/(mol K)
Rotational constants (GHz): 0.680, 0.131, 0.124